Computed positions (Å), relaxed molecules. Atoms in the order of the SMILES, hydrogens last

# C#C[C@@H](O)[C@H](O)CNC(C)=O

atom,x (Å),y (Å),z (Å)
C1,-1.693,-0.499,-2.862
C2,-1.310,-0.939,-1.807
C3,-0.795,-1.422,-0.526
O4,-1.172,-2.769,-0.341
C5,0.733,-1.310,-0.462
O6,1.170,-1.894,0.746
C7,1.242,0.116,-0.662
N8,0.473,1.154,0.010
C9,0.434,1.284,1.351
C10,-0.349,2.449,1.893
O11,0.991,0.484,2.097
H12,-2.052,-0.140,-3.794
H13,-1.214,-0.801,0.274
H14,-0.605,-3.086,0.372
H15,1.139,-1.925,-1.268
H16,1.181,-1.186,1.414
H17,1.221,0.352,-1.723
H18,2.276,0.155,-0.317
H19,-0.047,1.803,-0.552
H20,-1.225,2.063,2.410
H21,0.267,2.967,2.623
H22,-0.666,3.146,1.122

# C=CC[C@H]1C=C[C@@H](C#CC)C=C1

atom,x (Å),y (Å),z (Å)
C1,1.765,0.539,3.500
C2,1.191,1.527,2.816
C3,1.091,1.585,1.326
C4,-0.369,1.554,0.822
C5,-0.414,1.845,-0.646
C6,-0.917,1.019,-1.562
C7,-1.532,-0.314,-1.231
C8,-0.851,-1.395,-1.962
C9,-0.275,-2.272,-2.555
C10,0.428,-3.333,-3.272
C11,-1.527,-0.588,0.251
C12,-1.022,0.248,1.156
H13,1.805,0.548,4.579
H14,2.214,-0.305,2.991
H15,0.745,2.355,3.361
H16,1.634,0.750,0.879
H17,1.554,2.508,0.966
H18,-0.901,2.357,1.350
H19,0.015,2.788,-0.967
H20,-0.891,1.288,-2.611
H21,-2.573,-0.305,-1.573
H22,0.652,-4.164,-2.606
H23,1.366,-2.964,-3.681
H24,-0.176,-3.711,-4.095
H25,-1.961,-1.529,0.563
H26,-1.050,-0.028,2.202

# C=C/C=C/C=C\N(C)C

atom,x (Å),y (Å),z (Å)
C1,-2.538,3.758,0.874
C2,-1.942,2.697,0.310
C3,-0.931,1.889,0.956
C4,-0.354,0.818,0.370
C5,0.635,0.001,1.035
C6,1.328,-1.091,0.627
N7,1.420,-1.728,-0.592
C8,1.657,-3.157,-0.540
C9,0.606,-1.304,-1.705
H10,-3.290,4.325,0.347
H11,-2.282,4.074,1.876
H12,-2.222,2.407,-0.697
H13,-0.639,2.169,1.962
H14,-0.680,0.567,-0.630
H15,0.862,0.305,2.049
H16,1.978,-1.546,1.365
H17,2.367,-3.381,0.253
H18,0.738,-3.724,-0.351
H19,2.078,-3.490,-1.486
H20,0.923,-1.849,-2.592
H21,0.751,-0.243,-1.887
H22,-0.463,-1.495,-1.547

# S[C@H]1CC[C@@H](Oc2ccccc2)CC1

atom,x (Å),y (Å),z (Å)
S1,1.338,4.262,0.259
C2,1.694,2.508,-0.050
C3,1.843,1.714,1.242
C4,2.189,0.256,0.951
C5,1.176,-0.397,0.024
O6,-0.050,-0.443,0.756
C7,-1.056,-1.247,0.313
C8,-2.259,-1.133,1.012
C9,-3.343,-1.921,0.664
C10,-3.248,-2.832,-0.387
C11,-2.050,-2.940,-1.078
C12,-0.950,-2.154,-0.739
C13,1.013,0.410,-1.259
C14,0.659,1.865,-0.964
H15,0.173,4.058,0.888
H16,2.659,2.535,-0.567
H17,2.608,2.167,1.871
H18,0.901,1.760,1.793
H19,3.171,0.197,0.473
H20,2.240,-0.314,1.879
H21,1.500,-1.417,-0.200
H22,-2.317,-0.424,1.825
H23,-4.268,-1.824,1.214
H24,-4.094,-3.446,-0.659
H25,-1.959,-3.643,-1.894
H26,-0.033,-2.260,-1.297
H27,0.245,-0.038,-1.892
H28,1.955,0.359,-1.812
H29,-0.317,1.908,-0.473
H30,0.577,2.431,-1.892